A relaxed molecule: computed positions (Å); atoms in the order of the SMILES, hydrogens last

12
C3H5ClFNO
N 0.343 0.079 -1.430
C -0.215 0.242 -0.310
C -1.398 1.108 0.023
F -1.844 1.733 -1.119
O 0.209 -0.379 0.809
C 1.335 -1.216 0.614
Cl 1.738 -1.906 2.181
H -0.134 0.636 -2.132
H -1.112 1.864 0.752
H -2.202 0.498 0.430
H 1.098 -2.018 -0.076
H 2.180 -0.638 0.256

Bonds of each atom but hydrogen, with their lengths:
N1: C2 1.262, H8 1.015
C2: N1 1.262, C3 1.503, O5 1.348
C3: C2 1.503, F4 1.376, H9 1.088, H10 1.088
F4: C3 1.376
O5: C2 1.348, C6 1.416
C6: O5 1.416, Cl7 1.759, H11 1.084, H12 1.085
Cl7: C6 1.759

Double bond: N1=C2

SMILES: N=C(CF)OCCl